## Bonds broken and formed (computed, isolated molecules, 298.15 K, bond dissociation enthalpies in kJ/mol, from a machine-learned potential, ±2 kJ/mol)

CSC=CC(=O)OCCl + OO (hydrogen peroxide) -> CSC=CC(=O)O + OOCCl; broken C-O in CSC=CC(=O)OCCl 401, O-O in OO (hydrogen peroxide) 210; formed C-O in CSC=CC(=O)O 454, O-O in OOCCl 184; ΔH 611 - 638 = -27 kJ/mol